## Effects of one substituent (computed, isolated molecules, 298.15 K, machine-learned potential, ±1.9 kJ/mol)

### Addition of bromine to the C=C bond with BrBr

{"substituent": "isopropyl", "molecule": "COCC1=CC1C(C)C", "product": "COCC1(Br)C(Br)C1C(C)C", "reaction_enthalpy_kj_per_mol": -208}
{"substituent": "H", "molecule": "COCC1=CC1", "product": "COCC1(Br)CC1Br", "reaction_enthalpy_kj_per_mol": -205}
{"substituent": "carboxymethyl", "molecule": "COCC1=CC1CC(=O)O", "product": "COCC1(Br)C(Br)C1CC(=O)O", "reaction_enthalpy_kj_per_mol": -204}
{"substituent": "amino", "molecule": "COCC1=CC1N", "product": "COCC1(Br)C(N)C1Br", "reaction_enthalpy_kj_per_mol": -195}
{"substituent": "2-furyl", "molecule": "COCC1=CC1c1ccco1", "product": "COCC1(Br)C(Br)C1c1ccco1", "reaction_enthalpy_kj_per_mol": -195}
{"substituent": "difluoromethyl", "molecule": "COCC1=CC1C(F)F", "product": "COCC1(Br)C(Br)C1C(F)F", "reaction_enthalpy_kj_per_mol": -187}

### Deprotonation enthalpy

{"substituent": "methylsulfonyl", "molecule": "CS(=O)(=O)c1nc2ccc(S)cc2[nH]1", "product": "CS(=O)(=O)c1nc2ccc(S)cc2[n-]1", "deprotonation_enthalpy_kj_per_mol": 1355}
{"substituent": "carboxy", "molecule": "O=C(O)c1nc2ccc(S)cc2[nH]1", "product": "O=C(O)c1nc2ccc(S)cc2[n-]1", "deprotonation_enthalpy_kj_per_mol": 1362}
{"substituent": "chloro", "molecule": "Sc1ccc2nc(Cl)[nH]c2c1", "product": "Sc1ccc2nc(Cl)[n-]c2c1", "deprotonation_enthalpy_kj_per_mol": 1369}
{"substituent": "phenyl", "molecule": "Sc1ccc2nc(-c3ccccc3)[nH]c2c1", "product": "Sc1ccc2nc(-c3ccccc3)[n-]c2c1", "deprotonation_enthalpy_kj_per_mol": 1385}
{"substituent": "ethynyl", "molecule": "C#Cc1nc2ccc(S)cc2[nH]1", "product": "C#Cc1nc2ccc(S)cc2[n-]1", "deprotonation_enthalpy_kj_per_mol": 1385}
{"substituent": "hydroxy", "molecule": "Oc1nc2ccc(S)cc2[nH]1", "product": "Oc1nc2ccc(S)cc2[n-]1", "deprotonation_enthalpy_kj_per_mol": 1395}
{"substituent": "carbamoyl", "molecule": "NC(=O)c1nc2ccc(S)cc2[nH]1", "product": "NC(=O)c1nc2ccc(S)cc2[n-]1", "deprotonation_enthalpy_kj_per_mol": 1396}
{"substituent": "vinyl", "molecule": "C=Cc1nc2ccc(S)cc2[nH]1", "product": "C=Cc1nc2ccc(S)cc2[n-]1", "deprotonation_enthalpy_kj_per_mol": 1397}
{"substituent": "benzyl", "molecule": "Sc1ccc2nc(Cc3ccccc3)[nH]c2c1", "product": "Sc1ccc2nc(Cc3ccccc3)[n-]c2c1", "deprotonation_enthalpy_kj_per_mol": 1401}
{"substituent": "methoxy", "molecule": "COc1nc2ccc(S)cc2[nH]1", "product": "COc1nc2ccc(S)cc2[n-]1", "deprotonation_enthalpy_kj_per_mol": 1404}
{"substituent": "aminomethyl", "molecule": "NCc1nc2ccc(S)cc2[nH]1", "product": "NCc1nc2ccc(S)cc2[n-]1", "deprotonation_enthalpy_kj_per_mol": 1404}
{"substituent": "ethyl", "molecule": "CCc1nc2ccc(S)cc2[nH]1", "product": "CCc1nc2ccc(S)cc2[n-]1", "deprotonation_enthalpy_kj_per_mol": 1407}

### Proton affinity

{"substituent": "H", "molecule": "CS(=O)(=O)NC(N)=O", "product": "CS(=O)(=O)NC(N)=[OH+]", "proton_affinity_kj_per_mol": 852}
{"substituent": "vinyl", "molecule": "C=CNC(=O)NS(C)(=O)=O", "product": "C=CNC(=[OH+])NS(C)(=O)=O", "proton_affinity_kj_per_mol": 855}
{"substituent": "acetamido", "molecule": "CC(=O)NNC(=O)NS(C)(=O)=O", "product": "CC(=O)NNC(=[OH+])NS(C)(=O)=O", "proton_affinity_kj_per_mol": 861}
{"substituent": "2-furyl", "molecule": "CS(=O)(=O)NC(=O)Nc1ccco1", "product": "CS(=O)(=O)NC(=[OH+])Nc1ccco1", "proton_affinity_kj_per_mol": 868}
{"substituent": "propargyl", "molecule": "C#CCNC(=O)NS(C)(=O)=O", "product": "C#CCNC(=[OH+])NS(C)(=O)=O", "proton_affinity_kj_per_mol": 874}
{"substituent": "allyl", "molecule": "C=CCNC(=O)NS(C)(=O)=O", "product": "C=CCNC(=[OH+])NS(C)(=O)=O", "proton_affinity_kj_per_mol": 884}
{"substituent": "aminomethyl", "molecule": "CS(=O)(=O)NC(=O)NCN", "product": "CS(=O)(=O)NC(=[OH+])NCN", "proton_affinity_kj_per_mol": 904}